Computed isomers (gas phase, 298.15 K)

**C15H15FN2O (±0.8 kcal/mol)**

| isomer | relative enthalpy (kcal/mol) |
| --- | --- |
| CCOc1c2cc(F)ccc2cc2[nH]c(CC)nc12 | 0.0 |
| COc1cc2cnc(C(C)(C)CF)cc2cc1C#N | 17.3 |

**C14H19ClSi (±0.3 kcal/mol)**

| isomer | relative enthalpy (kcal/mol) |
| --- | --- |
| C[Si](C)(C)[C@@H]1C[C@@H]1/C=C/c1ccc(Cl)cc1 | 1.3 |
| C[Si](C)(C)[C@@H]1C[C@H]1/C=C\c1ccc(Cl)cc1 | 1.0 |
| C[Si](C)(C)[C@@H]1C[C@H]1/C=C/c1ccc(Cl)cc1 | 0.0 |
| C[Si](C)(C)[C@@H]1C[C@@H]1/C=C\c1ccc(Cl)cc1 | 2.3 |

**C10H17NO2S2 (±0.2 kcal/mol)**

| isomer | relative enthalpy (kcal/mol) |
| --- | --- |
| CSCC(=O)C[C@@H]1CO[C@@H]2CCS[C@]12N | 0.0 |
| CSCC(=O)C[C@@H]1CO[C@H]2CCS[C@]12N | 12.5 |
| CSCC(=O)C[C@@H]1CO[C@H]2CCS[C@@]12N | 0.8 |
| CSCC(=O)C[C@@H]1CO[C@@H]2CCS[C@@]12N | 11.9 |

**C13H13Cl (±0.2 kcal/mol)**

| isomer | relative enthalpy (kcal/mol) |
| --- | --- |
| Cc1ccc([C@H]2C=C[C@H](Cl)C=C2)cc1 | 0.4 |
| Cc1ccc([C@H]2C=C[C@@H](Cl)C=C2)cc1 | 0.0 |